Relaxed molecules, calculated positions (Å). Atoms in the order of the SMILES, hydrogens last

atom x y z
C1 -0.582 -1.399 -2.588
C2 0.513 -1.020 -1.933
C3 0.795 0.403 -1.544
C4 2.070 0.880 -2.204
Cl5 2.347 2.615 -1.916
O6 0.984 0.522 -0.147
C7 -0.224 0.412 0.578
C8 0.113 0.653 2.015
C9 -0.580 0.260 3.082
C10 -1.848 -0.526 3.022
F11 -1.623 -1.848 2.986
F12 -2.591 -0.233 1.946
F13 -2.603 -0.290 4.100
H14 -0.751 -2.432 -2.855
H15 -1.339 -0.681 -2.874
H16 1.260 -1.747 -1.636
H17 -0.037 1.043 -1.862
H18 2.925 0.342 -1.802
H19 2.014 0.734 -3.278
H20 -0.938 1.168 0.228
H21 -0.682 -0.568 0.428
H22 1.021 1.221 2.171
H23 -0.245 0.492 4.082

Bonds of each atom but hydrogen, with their lengths:
C1: C2 1.331, H14 1.080, H15 1.082
C2: C1 1.331, C3 1.502, H16 1.084
C3: C2 1.502, C4 1.513, O6 1.415, H17 1.097
C4: C3 1.513, Cl5 1.780, H18 1.087, H19 1.085
Cl5: C4 1.780
O6: C3 1.415, C7 1.413
C7: O6 1.413, C8 1.496, H20 1.097, H21 1.092
C8: C7 1.496, C9 1.332, H22 1.082
C9: C8 1.332, C10 1.493, H23 1.080
C10: C9 1.493, F11 1.341, F12 1.340, F13 1.337
F11: C10 1.341
F12: C10 1.340
F13: C10 1.337

Double bonds: C1=C2, C8=C9

SMILES: C=C[C@H](CCl)OC/C=C\C(F)(F)F


atom x y z
O1 1.456 0.315 2.573
C2 0.901 1.001 1.734
C3 1.688 1.957 0.866
C4 1.877 1.386 -0.520
C5 2.218 2.303 -1.659
C6 0.863 1.653 -1.596
C7 -0.589 0.938 1.508
C8 -1.291 -0.241 2.172
O9 -1.145 -0.199 3.579
C10 -0.848 -1.605 1.625
C11 -0.946 -1.711 0.128
C12 0.193 -1.923 -0.647
C13 0.114 -1.995 -2.035
C14 -1.113 -1.845 -2.671
C15 -2.258 -1.634 -1.909
C16 -2.174 -1.572 -0.524
H17 2.649 2.131 1.348
H18 1.151 2.906 0.790
H19 2.344 0.410 -0.544
H20 2.276 3.361 -1.444
H21 2.919 1.951 -2.400
H22 0.638 0.857 -2.288
H23 0.024 2.286 -1.345
H24 -0.779 0.947 0.433
H25 -1.005 1.868 1.906
H26 -2.360 -0.129 1.989
H27 -0.196 -0.220 3.744
H28 0.179 -1.790 1.938
H29 -1.475 -2.359 2.103
H30 1.151 -2.039 -0.154
H31 1.009 -2.169 -2.617
H32 -1.178 -1.899 -3.749
H33 -3.218 -1.523 -2.395
H34 -3.074 -1.421 0.059

Bonds of each atom but hydrogen, with their lengths:
O1: C2 1.218
C2: O1 1.218, C3 1.512, C7 1.508
C3: C2 1.512, C4 1.511, H17 1.089, H18 1.093
C4: C3 1.511, C5 1.501, C6 1.502, H19 1.082
C5: C4 1.501, C6 1.504, H20 1.081, H21 1.079
C6: C4 1.502, C5 1.504, H22 1.078, H23 1.081
C7: C2 1.508, C8 1.524, H24 1.092, H25 1.094
C8: C7 1.524, O9 1.415, C10 1.535, H26 1.090
O9: C8 1.415, H27 0.963
C10: C8 1.535, C11 1.504, H28 1.089, H29 1.091
C11: C10 1.504, C12 1.394, C16 1.397
C12: C11 1.394, C13 1.392, H30 1.084
C13: C12 1.392, C14 1.390, H31 1.082
C14: C13 1.390, C15 1.391, H32 1.081
C15: C14 1.391, C16 1.389, H33 1.082
C16: C11 1.397, C15 1.389, H34 1.083

Double bond: O1=C2
Aromatic bonds: C11:C12, C11:C16, C12:C13, C13:C14, C14:C15, C15:C16

SMILES: O=C(CC1CC1)C[C@H](O)Cc1ccccc1


atom x y z
N1 1.514 -2.273 -0.696
C2 1.195 -1.194 -0.432
C3 0.777 0.163 -0.075
C4 -0.652 0.199 0.347
O5 -1.393 1.052 -0.229
O6 -2.677 1.139 0.161
H7 0.917 0.828 -0.925
H8 1.414 0.515 0.739
H9 -1.095 -0.427 1.111

Bonds of each atom but hydrogen, with their lengths:
N1: C2 1.156
C2: N1 1.156, C3 1.464
C3: C2 1.464, C4 1.490, H7 1.088, H8 1.092
C4: C3 1.490, O5 1.268, H9 1.083
O5: C4 1.268, O6 1.345
O6: O5 1.345

Double bond: C4=O5
Triple bond: N1#C2

SMILES: N#CC/C=[O+]/[O-]


atom x y z
C1 2.668 2.573 -1.099
C2 2.063 1.531 -0.277
C3 1.572 0.672 0.413
C4 0.988 -0.389 1.230
C5 -0.075 -1.152 0.479
S6 -0.007 -2.722 0.096
O7 -1.095 -0.314 0.186
C8 -2.183 -0.828 -0.498
N9 -3.103 -1.596 0.424
O10 -2.874 -1.599 1.615
O11 -4.036 -2.139 -0.143
H12 2.160 2.649 -2.058
H13 2.605 3.539 -0.602
H14 3.717 2.353 -1.286
H15 1.751 -1.094 1.548
H16 0.519 0.037 2.119
H17 -1.905 -1.528 -1.280
H18 -2.767 0.006 -0.868

Bonds of each atom but hydrogen, with their lengths:
C1: C2 1.459, H12 1.088, H13 1.088, H14 1.088
C2: C1 1.459, C3 1.206
C3: C2 1.206, C4 1.461
C4: C3 1.461, C5 1.509, H15 1.086, H16 1.092
C5: C4 1.509, S6 1.617, O7 1.352
S6: C5 1.617
O7: C5 1.352, C8 1.384
C8: O7 1.384, N9 1.512, H17 1.086, H18 1.083
N9: C8 1.512, O10 1.213, O11 1.219
O10: N9 1.213
O11: N9 1.219

Double bonds: C5=S6, N9=O10
Triple bond: C2#C3

SMILES: CC#CCC(=S)OC[N+](=O)[O-]